**Bond dissociation enthalpies of O=C(COC(F)(F)F)C(=O)C[N+](=O)[O-], calculated (gas phase, 298.15 K, from a machine-learned potential, ±0.6 kcal/mol)**

bond	radicals formed	bond dissociation enthalpy (kcal/mol)
C-F	O=C(CO[C](F)F)C(=O)C[N+](=O)[O-] + fluorine atom ([F])	128.0
C-O	[O]CC(=O)C(=O)C[N+](=O)[O-] + F[C](F)F	104.3
C-H	O=C([CH][N+](=O)[O-])C(=O)COC(F)(F)F + hydrogen atom ([H])	97.3
C-H	O=C([CH]OC(F)(F)F)C(=O)C[N+](=O)[O-] + hydrogen atom ([H])	87.5
C-O	[CH2]C(=O)C(=O)C[N+](=O)[O-] + [O]C(F)(F)F	85.7
C-C	O=[C]C(=O)C[N+](=O)[O-] + [CH2]OC(F)(F)F	78.6
C-C	O=[C]C(=O)COC(F)(F)F + [CH2][N+](=O)[O-]	78.0
C-C	O=[C]COC(F)(F)F + O=[C]C[N+](=O)[O-]	73.7
C-N	[CH2]C(=O)C(=O)COC(F)(F)F + O=[N+][O-]	47.9